**Isomers, computed (gas phase, 298.15 K)**

**C11H10O3 (±3 kJ/mol)**

isomer	relative enthalpy (kJ/mol)
CC(=O)OC(=C=O)Cc1ccccc1	41
COC(=O)C(=C=O)Cc1ccccc1	0
COC(=O)CC(=C=O)c1ccccc1	16
COC(=O)CC#COc1ccccc1	180
O=C=C(COc1ccccc1)[C@@H]1CO1	208
CC(=O)OC#CCOc1ccccc1	194

**C7H11BO3 (±0.9 kJ/mol)**

isomer	relative enthalpy (kJ/mol)
C=C(C)[C@@H](C=O)/C=C\B(O)O	3
C=C(C)[C@@H](C=O)/C=C/B(O)O	0

**C15H29N5O3S (±1.4 kJ/mol)**

isomer	relative enthalpy (kJ/mol)
CC(C)(C)c1n[nH]c(S(=O)(=O)[C@@H]2CCC[C@H](NO)N2C(C)(C)C)n1	0
CC(C)(C)c1n[nH]c(S(=O)(=O)[C@@H]2CCC[C@@H](NO)N2C(C)(C)C)n1	42

**C10H19N3O2S (±3 kJ/mol)**

isomer	relative enthalpy (kJ/mol)
O=S(=O)(N[C@@]12CCN[C@@H]1C2)[C@@H]1CCCNC1	135
CO[C@@]12CCCN[C@@]13NC[C@H](N)[C@@H]3OCS2	87
CC(=O)N[C@@H](O[C@H]1CSCN1)[C@H]1CCNC1	0
N#C[C@@H]1CSC[C@@H]1[C@@H](CN)O[C@H](N)CCO	52